# Bond lengths and angles (computed, isolated molecules, atoms numbered as in the SMILES, hydrogens last)

## FC(F)(F)NC[C@]1(F)CCC[C@@H]2SCCC[C@@H]2C1

bond,length (Å)
F1-C2,1.331
C2-F3,1.354
C2-F4,1.334
C2-N5,1.393
N5-C6,1.458
C6-C7,1.521
C7-F8,1.417
C7-C9,1.518
C9-C10,1.527
C10-C11,1.529
C11-C12,1.536
C12-S13,1.817
S13-C14,1.805
C14-C15,1.520
C15-C16,1.524
C16-C17,1.533
C17-C18,1.532
C18-C7,1.521
C17-C12,1.530

angle,value (degrees)
F1-C2-F3,106.4
F1-C2-F4,108.8
F1-C2-N5,110.0
F3-C2-F4,105.7
F3-C2-N5,114.7
F4-C2-N5,110.9
C2-N5-C6,115.4
N5-C6-C7,110.2
C6-C7-F8,105.0
C6-C7-C9,111.7
C6-C7-C18,109.6
F8-C7-C9,107.0
F8-C7-C18,107.3
C9-C7-C18,115.4

## C=C[C@H](O/C=C\c1ccco1)[N+](=O)[O-]

bond,length (Å)
C1=C2,1.329
C2-C3,1.494
C3-O4,1.371
O4-C5,1.372
C5=C6,1.334
C6-C7,1.441
C7:C8,1.365
C8:C9,1.428
C9:C10,1.356
C10:O11,1.357
C3-N12,1.543
N12=O13,1.212
N12-O14,1.221
O11:C7,1.367

angle,value (degrees)
C1-C2-C3,122.9
C2-C3-O4,111.5
C2-C3-N12,107.3
O4-C3-N12,110.4
C3-O4-C5,115.6
O4-C5-C6,121.1
C5-C6-C7,125.8
C6-C7-C8,135.1
C6-C7-O11,115.1
C8-C7-O11,109.8
C7-C8-C9,106.3
C8-C9-C10,106.2
C9-C10-O11,110.7
C10-O11-C7,107.0

## CC(C)[C@H]1OC[C@H]([Si](C)(C)C)[C@H](N)O1

bond,length (Å)
C1-C2,1.523
C2-C3,1.523
C2-C4,1.514
C4-O5,1.403
O5-C6,1.421
C6-C7,1.522
C7-Si8,1.892
Si8-C9,1.865
Si8-C10,1.872
Si8-C11,1.869
C7-C12,1.527
C12-N13,1.442
C12-O14,1.438
O14-C4,1.404

angle,value (degrees)
C1-C2-C3,111.0
C1-C2-C4,110.4
C3-C2-C4,110.3
C2-C4-O5,109.1
C2-C4-O14,108.6
O5-C4-O14,111.6
C4-O5-C6,110.5
O5-C6-C7,110.8
C6-C7-Si8,114.2
C6-C7-C12,109.1
Si8-C7-C12,114.6
C7-Si8-C9,108.9
C7-Si8-C10,106.8
C7-Si8-C11,112.2

## CC(C)[C@H]1OC[C@H]([Si](C)(C)C)[C@@H](N)O1

bond,length (Å)
C1-C2,1.523
C2-C3,1.523
C2-C4,1.513
C4-O5,1.402
O5-C6,1.420
C6-C7,1.525
C7-Si8,1.896
Si8-C9,1.873
Si8-C10,1.868
Si8-C11,1.865
C7-C12,1.521
C12-N13,1.428
C12-O14,1.436
O14-C4,1.405

angle,value (degrees)
C1-C2-C3,111.0
C1-C2-C4,110.3
C3-C2-C4,110.5
C2-C4-O5,109.0
C2-C4-O14,109.2
O5-C4-O14,111.1
C4-O5-C6,111.0
O5-C6-C7,111.6
C6-C7-Si8,112.8
C6-C7-C12,107.7
Si8-C7-C12,113.3
C7-Si8-C9,108.0
C7-Si8-C10,109.7
C7-Si8-C11,110.6

## CCO[C@H]1COc2nc(Cl)nnc21

bond,length (Å)
C1-C2,1.507
C2-O3,1.427
O3-C4,1.408
C4-C5,1.534
C5-O6,1.458
O6-C7,1.327
C7:N8,1.305
N8:C9,1.344
C9-Cl10,1.716
C9:N11,1.322
N11:N12,1.354
N12:C13,1.307
C13-C4,1.504
C13:C7,1.406

angle,value (degrees)
C1-C2-O3,107.7
C2-O3-C4,112.8
O3-C4-C5,108.0
O3-C4-C13,112.0
C5-C4-C13,100.2
C4-C5-O6,107.9
C5-O6-C7,107.4
O6-C7-N8,123.4
O6-C7-C13,113.6
N8-C7-C13,123.1
C7-N8-C9,111.1
N8-C9-Cl10,115.4
N8-C9-N11,129.6
Cl10-C9-N11,115.1

## N[C@H]1C[C@@]2(CC(=O)c3ccccc3)SCCC[C@@H]2N1

bond,length (Å)
N1-C2,1.446
C2-C3,1.548
C3-C4,1.527
C4-C5,1.544
C5-C6,1.517
C6=O7,1.216
C6-C8,1.494
C8:C9,1.397
C9:C10,1.386
C10:C11,1.393
C11:C12,1.389
C12:C13,1.392
C4-S14,1.813
S14-C15,1.816
C15-C16,1.526
C16-C17,1.531
C17-C18,1.511
C18-N19,1.459
N19-C2,1.489
C18-C4,1.541
C13:C8,1.395

angle,value (degrees)
N1-C2-C3,109.7
N1-C2-N19,114.6
C3-C2-N19,106.4
C2-C3-C4,103.7
C3-C4-C5,111.1
C3-C4-S14,113.3
C3-C4-C18,99.0
C5-C4-S14,111.5
C5-C4-C18,112.4
S14-C4-C18,109.0
C4-C5-C6,111.4
C5-C6-O7,120.1
C5-C6-C8,119.9
O7-C6-C8,120.0